Calculated geometry (gas phase, Å, at the energy minimum):

CS(=O)(=O)/C=N\OC(=O)CC=O, C5H7NO5S

Rotational constants (GHz): 1.487, 0.536, 0.455

19
C5H7NO5S
C 2.0173 -0.1030 0.9691
S 2.0965 1.1788 -0.2338
O 1.9115 0.6225 -1.5365
O 3.2264 2.0085 0.0531
C 0.6800 2.2073 0.1748
N -0.5554 1.9078 0.1246
O -0.7316 0.6032 -0.3555
C -2.0201 0.1542 -0.1898
O -2.8811 0.7315 0.3921
C -2.1370 -1.1874 -0.8612
C -1.4095 -2.2839 -0.1211
O -0.7318 -2.1110 0.8600
H 2.8606 -0.7547 0.7470
H 1.0778 -0.6397 0.8744
H 2.1324 0.3413 1.9538
H 0.9249 3.2093 0.5021
H -3.1912 -1.4511 -0.9328
H -1.7282 -1.1424 -1.8728
H -1.5416 -3.2910 -0.5478

CO[C@H]1[C@H]2CCCS[C@@H]2CO[C@@H]1Sc1cscn1, C12H17NO2S3

Rotational constants (GHz): 0.653, 0.170, 0.150

35
C12H17NO2S3
C 0.4784 -2.9144 -1.2966
O 0.8699 -1.5626 -1.1835
C 0.4928 -0.9585 0.0367
C 1.2522 0.3602 0.1526
C 2.7608 0.1515 0.0798
C 3.5435 1.4462 0.2667
C 3.2062 2.4767 -0.8000
S 1.4674 2.9679 -0.7578
C 0.7386 1.3177 -0.9212
C -0.7690 1.4730 -0.8052
O -1.4301 0.2177 -0.8898
C -1.0186 -0.7101 0.0722
S -1.4890 -0.2553 1.7878
C -3.2213 -0.4770 1.6214
C -4.1457 0.4436 2.0243
S -5.7212 -0.1675 1.7667
C -5.0331 -1.6010 1.1160
N -3.7333 -1.6441 1.1037
H -0.6025 -3.0224 -1.4051
H 0.8066 -3.4898 -0.4261
H 0.9595 -3.3067 -2.1876
H 0.7590 -1.6187 0.8727
H 1.0046 0.7973 1.1271
H 3.0079 -0.2915 -0.8870
H 3.0561 -0.5715 0.8440
H 3.3340 1.8704 1.2510
H 4.6138 1.2321 0.2234
H 3.7715 3.3962 -0.6554
H 3.4397 2.0911 -1.7943
H 0.9845 0.9202 -1.9081
H -1.1654 2.0701 -1.6229
H -1.0166 1.9592 0.1441
H -1.5743 -1.6200 -0.1393
H -3.9682 1.4233 2.4317
H -5.6587 -2.4033 0.7579

CO[C@H]1[C@@H]2CCCS[C@H]2CO[C@H]1Sc1cscn1, C12H17NO2S3

Rotational constants (GHz): 0.601, 0.191, 0.155

35
C12H17NO2S3
C -3.0889 -1.0345 1.0194
O -1.9733 -0.1968 1.2456
C -1.2296 0.0872 0.0830
C -0.2171 1.1700 0.4371
C -0.9201 2.4512 0.8755
C 0.0552 3.5423 1.3014
C 1.0054 3.9414 0.1827
S 2.0351 2.5638 -0.3730
C 0.6984 1.4061 -0.7621
C 1.3223 0.1012 -1.2176
O 0.3061 -0.8414 -1.5491
C -0.5476 -1.1617 -0.4916
S 0.2670 -2.0663 0.8970
C 1.1133 -3.2598 -0.0758
C 0.6240 -4.5038 -0.3622
S 1.7473 -5.3699 -1.3127
C 2.8015 -4.0101 -1.2594
N 2.3624 -2.9874 -0.5896
H -3.6900 -1.0080 1.9235
H -3.6863 -0.6692 0.1788
H -2.7861 -2.0663 0.8273
H -1.9002 0.4638 -0.7049
H 0.3973 0.7960 1.2620
H -1.6003 2.2195 1.6937
H -1.5320 2.8171 0.0425
H 0.6375 3.1988 2.1587
H -0.5044 4.4251 1.6190
H 1.7017 4.7116 0.5113
H 0.4498 4.3340 -0.6715
H 0.1141 1.8258 -1.5877
H 1.9018 0.2344 -2.1279
H 1.9714 -0.3095 -0.4409
H -1.2783 -1.8449 -0.9216
H -0.3168 -4.9271 -0.0566
H 3.7594 -4.0329 -1.7545